# Vibrations (calculated, gas phase, harmonic)

## NC(=O)C/C(O)=C/c1ccc(N)cc1, C10H12N2O2

Vibrational wavenumbers, cm⁻¹: 34, 37, 63, 86, 116, 196, 238, 264, 270, 280, 309, 377, 390, 404, 416, 485, 510, 533, 573, 596, 638, 646, 658, 690, 737, 765, 810, 815, 834, 852, 860, 904, 933, 952, 971, 982, 1034, 1095, 1099, 1148, 1181, 1202, 1204, 1240, 1295, 1305, 1330, 1362, 1400, 1423, 1441, 1467, 1475, 1557, 1624, 1631, 1655, 1672, 1729, 1754, 3034, 3123, 3162, 3169, 3170, 3180, 3239, 3563, 3574, 3608, 3665, 3751
Zero-point energy: 132.6 kcal/mol
Entropy at 298.15 K (vibrations below 60 cm^-1 counted as 60): 480.7 J/(mol K)
Rotational constants (GHz): 2.282, 0.261, 0.244

## NC(=O)C/C(O)=C\c1ccc(N)cc1, C10H12N2O2

Vibrational wavenumbers, cm⁻¹: 30, 45, 63, 79, 113, 172, 236, 270, 286, 298, 338, 362, 401, 414, 431, 469, 508, 520, 543, 585, 632, 651, 654, 676, 715, 739, 815, 830, 832, 850, 869, 905, 922, 958, 971, 976, 1034, 1091, 1101, 1144, 1190, 1198, 1215, 1279, 1297, 1304, 1311, 1325, 1353, 1421, 1456, 1466, 1478, 1558, 1623, 1632, 1657, 1674, 1726, 1753, 3042, 3137, 3166, 3166, 3168, 3184, 3186, 3563, 3597, 3607, 3664, 3748
Zero-point energy: 132.5 kcal/mol
Entropy at 298.15 K (vibrations below 60 cm^-1 counted as 60): 481.9 J/(mol K)
Rotational constants (GHz): 1.452, 0.324, 0.294

## CCc1nc(N(C)C)cs1, C7H12N2S

Vibrational wavenumbers, cm⁻¹: 25, 65, 117, 164, 176, 212, 227, 257, 317, 334, 342, 373, 484, 555, 575, 622, 664, 696, 724, 804, 878, 915, 974, 1014, 1079, 1084, 1097, 1129, 1155, 1180, 1208, 1253, 1301, 1316, 1364, 1393, 1411, 1443, 1465, 1488, 1496, 1501, 1504, 1509, 1512, 1519, 1546, 1593, 2967, 2978, 3044, 3057, 3085, 3096, 3103, 3124, 3132, 3132, 3170, 3275
Zero-point energy: 116.1 kcal/mol
Entropy at 298.15 K (vibrations below 60 cm^-1 counted as 60): 430.8 J/(mol K)
Rotational constants (GHz): 2.066, 0.757, 0.588

## c1cc2c(nn1)NC[C@@H]2O[C@@H]1CCC[C@@H]2CC[C@H]21, C14H19N3O

Vibrational wavenumbers, cm⁻¹: 18, 40, 54, 104, 134, 173, 198, 202, 237, 260, 293, 324, 363, 380, 427, 448, 467, 492, 505, 529, 558, 592, 605, 618, 660, 730, 779, 794, 799, 825, 863, 872, 883, 891, 910, 924, 949, 970, 982, 987, 1003, 1019, 1025, 1040, 1053, 1073, 1080, 1111, 1121, 1138, 1159, 1162, 1167, 1192, 1208, 1217, 1228, 1235, 1237, 1240, 1262, 1266, 1282, 1288, 1306, 1321, 1335, 1336, 1339, 1352, 1371, 1375, 1390, 1407, 1416, 1428, 1454, 1486, 1488, 1493, 1494, 1504, 1509, 1530, 1616, 1674, 2972, 2992, 3006, 3017, 3017, 3025, 3030, 3036, 3053, 3062, 3080, 3085, 3093, 3113, 3117, 3130, 3192, 3209, 3608
Zero-point energy: 200.3 kcal/mol
Entropy at 298.15 K (vibrations below 60 cm^-1 counted as 60): 506.1 J/(mol K)
Rotational constants (GHz): 1.021, 0.208, 0.199

## c1cc2c(nn1)NC[C@@H]2O[C@@H]1CCC[C@H]2CC[C@@H]21, C14H19N3O

Vibrational wavenumbers, cm⁻¹: 18, 40, 50, 104, 140, 170, 187, 205, 246, 267, 297, 346, 356, 375, 414, 450, 474, 484, 528, 547, 580, 594, 604, 646, 712, 739, 765, 782, 796, 823, 846, 862, 865, 906, 910, 917, 941, 969, 973, 989, 1006, 1008, 1024, 1026, 1053, 1073, 1077, 1097, 1114, 1115, 1158, 1159, 1176, 1183, 1203, 1212, 1226, 1235, 1238, 1249, 1255, 1262, 1289, 1290, 1306, 1320, 1326, 1336, 1355, 1372, 1377, 1382, 1391, 1402, 1423, 1433, 1453, 1479, 1486, 1488, 1493, 1503, 1510, 1530, 1614, 1673, 2997, 3007, 3011, 3017, 3019, 3027, 3034, 3039, 3059, 3060, 3076, 3084, 3091, 3118, 3118, 3129, 3189, 3204, 3606
Zero-point energy: 200.4 kcal/mol
Entropy at 298.15 K (vibrations below 60 cm^-1 counted as 60): 504.3 J/(mol K)
Rotational constants (GHz): 0.823, 0.255, 0.230

## N#CC[C@@H]1C[C@@H]1/C=C/c1ccccc1, C13H13N

Vibrational wavenumbers, cm⁻¹: 23, 29, 67, 79, 115, 155, 208, 241, 296, 340, 363, 375, 410, 466, 486, 514, 582, 627, 637, 705, 756, 797, 822, 842, 856, 860, 887, 909, 933, 957, 987, 989, 1001, 1007, 1017, 1050, 1066, 1072, 1102, 1113, 1139, 1156, 1173, 1201, 1223, 1234, 1269, 1304, 1322, 1335, 1343, 1363, 1402, 1432, 1470, 1484, 1502, 1532, 1626, 1650, 1703, 2295, 3066, 3112, 3143, 3147, 3150, 3157, 3172, 3178, 3181, 3190, 3198, 3209, 3237
Zero-point energy: 140.2 kcal/mol
Entropy at 298.15 K (vibrations below 60 cm^-1 counted as 60): 471.7 J/(mol K)
Rotational constants (GHz): 1.285, 0.363, 0.303